**Conformers of CN[C@H](C)[C@@H]1CCNC[C@@H]1O, calculated (gas phase, atoms numbered as in the SMILES, hydrogens last, machine-learned potential, ±0.004 eV)**

conformer: shape | energy above the lowest (eV)
- 1: C1-N2-C3-C4 -69°; N2-C3-C5-C6 60°; C9-C10-O11-H29 -157°; C3 on C5 equatorial; O11 on C10 axial; hydrogen bond O11-H···N2 1.90 Å | 0.000
- 2: C1-N2-C3-C4 71°; N2-C3-C5-C6 -54°; C9-C10-O11-H29 -37°; C3 on C5 equatorial; O11 on C10 axial; hydrogen bond O11-H···N8 2.25 Å | 0.129
- 3: C1-N2-C3-C4 -73°; N2-C3-C5-C6 178°; C9-C10-O11-H29 -38°; C3 on C5 equatorial; O11 on C10 axial; hydrogen bond O11-H···N8 2.25 Å | 0.146
- 4: C1-N2-C3-C4 41°; N2-C3-C5-C6 57°; C9-C10-O11-H29 -36°; C3 on C5 equatorial; O11 on C10 axial; hydrogen bond N2-H···O11 2.17 Å; hydrogen bond O11-H···N8 2.21 Å | 0.214